Distorted molecules, calculated forces (hartree/bohr, ±0.00018) and positions (bohr). Atoms in the order of the SMILES, hydrogens last

**O=C(O)[C@H]1C[C@H]1/C=C\C1CC1**

Energy above the relaxed shape: 0.0125 hartree

atom Fx Fy Fz x y z
O1 0.0001 -0.0002 0.0002 -6.339 0.189 -1.572
C2 0.0001 0.0002 -0.0003 -4.831 0.645 -3.219
O3 0.0000 0.0000 0.0002 -4.979 -0.417 -5.535
C4 0.0009 0.0005 -0.0002 -2.642 2.357 -3.020
C5 0.0007 -0.0004 -0.0001 -2.598 4.236 -0.894
C6 -0.0069 0.0049 -0.0038 -0.822 2.040 -0.782
C7 -0.0265 0.0367 -0.0302 -1.196 0.019 1.098
C8 -0.0077 -0.0855 0.0805 0.700 -1.235 1.991
C9 0.0229 0.0136 -0.0159 3.375 -1.234 1.612
C10 -0.0023 -0.0004 0.0006 4.881 -3.659 1.678
C11 -0.0020 -0.0003 0.0000 5.182 -1.765 3.757
H12 -0.0001 -0.0001 0.0000 -6.440 -1.508 -5.494
H13 -0.0003 0.0000 -0.0002 -1.782 2.863 -4.797
H14 0.0000 0.0001 0.0000 -4.206 4.167 0.362
H15 -0.0002 0.0005 -0.0002 -1.842 6.085 -1.295
H16 0.0002 -0.0001 0.0002 1.110 2.441 -1.298
H17 0.0025 -0.0022 0.0017 -3.125 -0.328 1.675
H18 0.0132 0.0316 -0.0313 0.099 -2.786 3.516
H19 0.0068 0.0000 -0.0011 3.996 0.156 0.255
H20 -0.0002 0.0004 0.0004 3.849 -5.372 2.087
H21 -0.0004 0.0004 -0.0003 6.400 -3.867 0.334
H22 -0.0006 -0.0004 0.0003 4.357 -2.199 5.570
H23 -0.0004 0.0006 -0.0002 6.910 -0.685 3.830

**CC#CC/C=C/c1ccc([N+](=O)[O-])cc1**

Energy above the relaxed shape: 0.1781 hartree

atom Fx Fy Fz x y z
C1 -0.1221 0.0558 -0.0770 -3.272 -8.730 2.668
C2 0.0304 0.0027 0.0251 -3.337 -5.954 3.427
C3 -0.0232 -0.0982 -0.0577 -2.905 -3.846 4.368
C4 0.0168 -0.0858 0.1407 -2.779 -1.280 4.935
C5 0.0791 0.0348 -0.1933 -1.420 0.305 3.572
C6 -0.0472 -0.0210 0.1474 -0.634 -0.174 0.965
C7 0.0233 0.0743 -0.0593 0.675 1.334 -0.599
C8 -0.0047 -0.0688 0.0513 1.293 3.979 0.016
C9 0.0674 0.1495 -0.0789 2.610 5.172 -1.668
C10 0.0171 0.0418 0.0293 3.069 4.437 -4.244
N11 -0.0756 -0.0509 0.0974 4.574 6.293 -6.249
O12 0.0212 0.0500 0.0089 4.867 8.380 -5.527
O13 0.0246 -0.0249 -0.0780 4.836 5.389 -8.227
C14 -0.0029 -0.0394 -0.0283 2.273 2.163 -4.923
C15 0.0201 0.0252 -0.0018 1.096 0.549 -3.105
H16 0.0508 0.0147 -0.0043 -5.273 -9.635 3.197
H17 0.0464 -0.0259 0.0217 -1.747 -9.856 2.945
H18 0.0097 -0.0043 0.0602 -3.538 -8.641 0.314
H19 -0.0499 0.0258 0.0179 -4.525 -0.707 5.512
H20 -0.0302 0.0137 -0.0328 -1.567 -1.488 6.941
H21 0.0093 0.0638 0.0232 -1.330 2.102 4.171
H22 -0.0075 -0.0369 -0.0155 -0.960 -2.026 0.442
H23 -0.0171 -0.0079 -0.0140 1.473 4.691 1.977
H24 -0.0187 -0.0709 0.0011 3.315 7.464 -1.392
H25 -0.0056 -0.0041 0.0136 2.655 1.583 -6.889
H26 -0.0115 -0.0131 0.0029 0.851 -1.346 -3.726

**C=CO[C@H](N)/C=C\SC**

Energy above the relaxed shape: 0.0135 hartree

atom Fx Fy Fz x y z
C1 0.0285 -0.0239 -0.0137 3.140 -5.340 -1.167
C2 -0.0238 -0.0210 0.0030 0.802 -5.716 -0.420
O3 0.0103 0.0338 0.0044 -0.954 -4.107 0.428
C4 -0.0343 0.0119 -0.0144 0.001 -1.487 0.645
N5 -0.0111 -0.0037 0.0460 1.692 -1.001 2.622
C6 0.0343 -0.0566 -0.0002 -2.399 0.193 0.880
C7 -0.0559 0.0434 0.0083 -2.270 2.624 0.491
S8 0.0169 0.0092 -0.0048 0.344 4.422 -0.056
C9 0.0178 0.0092 -0.0135 -1.111 7.073 -1.634
H10 0.0059 0.0111 -0.0001 4.082 -3.571 -1.223
H11 -0.0100 0.0181 0.0065 4.200 -7.030 -1.834
H12 0.0024 -0.0029 -0.0004 -0.014 -7.588 -0.467
H13 -0.0039 -0.0085 -0.0035 0.976 -0.936 -1.095
H14 0.0058 -0.0037 -0.0042 3.214 -2.132 2.625
H15 0.0116 0.0056 -0.0227 0.801 -1.267 4.370
H16 -0.0054 0.0044 0.0008 -4.090 -0.848 1.320
H17 0.0272 -0.0149 -0.0059 -4.101 3.749 0.736
H18 -0.0008 0.0030 0.0049 -2.574 7.922 -0.491
H19 0.0018 -0.0018 0.0031 -1.914 6.543 -3.461
H20 -0.0174 -0.0126 0.0065 0.457 8.458 -2.010

**C=CC/C=C/C=C\[N+](=O)[O-]**

Energy above the relaxed shape: 0.0209 hartree

atom Fx Fy Fz x y z
C1 0.0000 -0.0002 0.0001 -3.552 -5.187 -3.926
C2 0.0001 0.0003 0.0001 -3.267 -3.074 -2.590
C3 0.0001 -0.0008 0.0000 -1.251 -1.136 -3.084
C4 -0.0026 0.0043 -0.0011 0.533 -0.940 -0.897
C5 -0.0393 0.0610 -0.0169 0.838 1.148 0.513
C6 -0.0017 0.0040 -0.0002 2.577 1.148 2.623
C7 -0.0005 0.0002 -0.0004 3.178 2.977 4.270
N8 0.0001 -0.0002 0.0002 2.140 5.507 4.277
O9 0.0003 0.0023 0.0015 0.582 6.123 2.679
O10 0.0000 0.0000 0.0000 2.928 6.904 5.950
H11 -0.0002 -0.0001 0.0000 -5.022 -6.532 -3.485
H12 0.0001 0.0000 -0.0002 -2.324 -5.616 -5.502
H13 0.0000 -0.0001 0.0000 -4.520 -2.690 -1.015
H14 0.0002 0.0002 0.0003 -2.105 0.709 -3.424
H15 0.0001 -0.0002 -0.0002 -0.209 -1.672 -4.782
H16 0.0003 0.0001 0.0005 1.596 -2.633 -0.431
H17 0.0429 -0.0702 0.0170 -0.416 3.187 0.010
H18 -0.0003 -0.0004 -0.0005 3.570 -0.615 2.946
H19 0.0003 -0.0001 0.0001 4.515 2.735 5.781

**O=CCO[SiH2]Cc1ccccc1**

Energy above the relaxed shape: 0.2641 hartree

atom Fx Fy Fz x y z
O1 -0.0073 -0.0459 0.1400 -0.393 -6.066 -0.702
C2 0.0440 -0.0575 -0.2691 -0.477 -7.151 1.689
C3 -0.0108 0.0438 0.1109 -1.199 -6.112 3.858
O4 -0.0567 -0.0650 0.0432 -1.922 -3.643 3.743
Si5 0.0873 0.0660 -0.0981 -0.600 -1.384 2.619
C6 0.0202 0.1327 0.1217 -2.100 -0.217 -0.464
C7 0.0603 -0.0280 -0.0857 -0.546 2.187 -1.023
C8 -0.0551 -0.0101 0.0453 -1.007 4.644 -0.630
C9 -0.0390 0.0557 0.0609 0.514 6.615 -1.611
C10 -0.0285 0.0875 0.0018 2.615 6.105 -3.072
C11 0.1886 0.2452 -0.1170 2.984 3.575 -3.817
C12 -0.1817 -0.3361 0.1118 1.673 2.049 -2.886
H13 -0.0091 0.0405 0.0174 0.065 -9.294 1.500
H14 0.0022 -0.0075 0.0028 -2.705 -7.171 4.773
H15 -0.0109 -0.0058 0.0030 0.549 -6.234 5.051
H16 -0.0441 0.0059 0.0166 2.453 -1.983 1.773
H17 -0.0010 0.0267 0.0256 -0.540 0.586 4.353
H18 -0.0144 -0.0019 -0.0004 -4.008 0.367 -0.137
H19 0.0152 -0.1023 -0.1021 -1.880 -1.569 -1.601
H20 0.0275 0.0258 -0.0186 -2.787 4.739 0.620
H21 0.0441 -0.0548 -0.0511 -0.409 8.674 -0.472
H22 -0.0051 -0.0433 0.0139 3.524 7.922 -3.905
H23 -0.0115 -0.0312 0.0027 4.598 3.665 -5.133
H24 -0.0142 0.0595 0.0245 2.088 -0.205 -3.637

**CS(=O)(=O)C=C=CCCN**

Energy above the relaxed shape: 0.0911 hartree

atom Fx Fy Fz x y z
C1 0.0075 0.0043 0.0050 1.233 1.303 6.320
S2 0.1133 0.0416 -0.0097 2.349 0.595 3.257
O3 -0.1310 -0.0398 0.0098 5.682 1.702 3.039
O4 0.0026 -0.0092 -0.0015 1.720 -1.986 2.725
C5 0.0050 0.0076 -0.0012 0.536 2.563 1.276
C6 0.0008 -0.0032 0.0010 -1.328 1.613 -0.037
C7 -0.0003 -0.0002 0.0006 -3.146 0.567 -1.336
C8 -0.0001 0.0005 -0.0007 -2.836 -0.612 -3.912
C9 0.0005 0.0003 -0.0004 -0.127 -1.291 -4.572
N10 -0.0003 0.0000 0.0009 0.697 -3.468 -3.099
H11 -0.0006 -0.0010 -0.0033 -0.741 0.759 6.452
H12 0.0003 0.0005 -0.0004 2.384 0.193 7.612
H13 0.0006 -0.0003 -0.0003 1.491 3.308 6.678
H14 0.0012 -0.0007 0.0006 1.149 4.511 1.172
H15 0.0004 -0.0003 -0.0001 -5.022 0.592 -0.509
H16 0.0000 0.0002 0.0003 -3.986 -2.320 -3.985
H17 0.0000 -0.0002 0.0003 -3.602 0.704 -5.308
H18 -0.0001 0.0000 0.0002 -0.060 -1.808 -6.565
H19 0.0001 -0.0001 -0.0001 1.072 0.386 -4.341
H20 0.0003 -0.0002 -0.0010 0.876 -3.020 -1.244
H21 0.0000 0.0001 0.0000 2.426 -4.039 -3.677